## Calculated bonds broken and formed (gas phase, 298.15 K, bond dissociation enthalpies in kJ/mol, ±3 kJ/mol)

CC(C)C1CNc2nn[nH]c2C1CNc1ccc2snnc2c1 + CCl (chloromethane) -> C (methane) + CC(C)C1CNc2nn[nH]c2C1CNc1cc2nnsc2cc1Cl; broken H-C in CC(C)C1CNc2nn[nH]c2C1CNc1ccc2snnc2c1 475.3, C-Cl in CCl (chloromethane) 349.7; formed H-C in C (methane) 438.0, C-Cl in CC(C)C1CNc2nn[nH]c2C1CNc1cc2nnsc2cc1Cl 404.1; ΔH 825.0 - 842.1 = -17.1 kJ/mol